**Geometry and vibrations (calculated, gas phase, Å, at the energy minimum)**

c1ncc2cc3c(SCCc4cnc[nH]4)cncc3nc2n1, C15H12N6S

Frequencies (harmonic, cm-1): 34, 49, 67, 69, 90, 99, 110, 162, 179, 215, 226, 252, 278, 310, 331, 384, 407, 416, 448, 475, 492, 517, 550, 557, 578, 620, 631, 635, 678, 683, 686, 696, 697, 780, 803, 831, 836, 851, 871, 891, 913, 928, 929, 942, 944, 973, 976, 978, 1022, 1031, 1032, 1075, 1109, 1122, 1141, 1149, 1184, 1197, 1208, 1262, 1269, 1280, 1288, 1304, 1311, 1347, 1361, 1395, 1402, 1405, 1418, 1433, 1449, 1453, 1474, 1480, 1485, 1511, 1526, 1580, 1604, 1620, 1644, 1649, 3041, 3064, 3094, 3125, 3145, 3178, 3192, 3192, 3197, 3251, 3262, 3657
Zero-point energy: 674.0 kJ/mol
Entropy at 298.15 K (vibrations below 60 cm^-1 counted as 60): 557.5 J/(mol K)
Rotational constants (GHz): 0.324, 0.271, 0.157

34
c1ncc2cc3c(SCCc4cnc[nH]4)cncc3nc2n1 C15H12N6S
H 3.2630 0.2137 -1.7714
C -2.7935 -0.5544 0.0091
C -0.4212 2.7091 0.9090
H 2.4870 -1.9297 -2.5838
C -4.5309 0.8970 0.1972
H -0.2375 -2.6613 -2.5717
C 2.4585 -1.7816 -1.5040
C -2.4755 1.7913 0.5543
C -0.5156 0.3584 0.3895
C 0.2616 1.4784 0.6802
H -0.4698 -3.7893 1.4358
C -1.8955 0.5136 0.3183
H -5.6046 1.0179 0.1408
H -0.0633 -0.6106 0.2195
C 2.3152 2.6756 1.0913
H 3.3933 2.7114 1.1637
C 1.6931 1.5006 0.7708
C -0.1169 -3.4028 0.4954
H -0.1636 4.7893 1.4272
N 1.6628 3.8550 1.3402
H 3.3713 -2.2286 -1.1035
S 2.6752 0.0507 0.5515
H 1.5093 0.1606 -1.5414
N -4.0832 -0.3797 -0.0544
N 1.1285 -2.8815 0.3422
H -2.4009 -1.5480 -0.1884
N -0.7965 -3.3739 -0.6267
C 0.3643 3.8615 1.2434
C 2.4564 -0.2759 -1.2292
H 1.7989 -2.7109 1.0706
N -1.7482 2.8692 0.8511
C 0.0557 -2.8022 -1.5453
N -3.8334 1.9565 0.4869
C 1.2559 -2.4795 -0.9680

c1ncc2cc3c(cc2n1)CCCC3, C12H12N2

Frequencies (harmonic, cm-1): 71, 96, 143, 226, 232, 309, 310, 377, 395, 418, 462, 477, 504, 565, 596, 645, 678, 696, 739, 802, 815, 830, 874, 894, 908, 929, 933, 955, 967, 993, 1005, 1087, 1096, 1106, 1141, 1161, 1183, 1203, 1243, 1257, 1273, 1282, 1302, 1342, 1350, 1372, 1379, 1390, 1398, 1409, 1445, 1476, 1478, 1484, 1499, 1507, 1528, 1602, 1622, 1675, 3020, 3022, 3028, 3034, 3078, 3081, 3090, 3092, 3147, 3159, 3185, 3189
Zero-point energy: 569.8 kJ/mol
Entropy at 298.15 K (vibrations below 60 cm^-1 counted as 60): 416.5 J/(mol K)
Rotational constants (GHz): 2.042, 0.433, 0.363

26
c1ncc2cc3c(cc2n1)CCCC3 C12H12N2
C -1.4631 1.5984 -0.6323
H -2.0545 -1.9438 0.9057
C -1.9269 -1.2575 0.0681
H 1.1529 2.2203 -0.5259
H -3.9902 -0.6910 -0.1467
C 4.0540 -1.2122 0.9249
H -3.5522 1.5296 -1.1393
C -0.3134 0.6944 -0.2524
H -3.1027 0.2785 1.0190
H 0.3605 -2.4844 0.8074
C -3.0309 -0.2101 0.0436
H 3.6361 1.8549 -0.0700
C 3.3960 0.8335 0.2076
H -2.5746 0.3369 -1.9812
C -2.7216 0.8346 -1.0188
H -1.9979 -1.8621 -0.8409
C -0.5397 -0.6617 0.1262
H 4.8804 -1.8404 1.2298
C 2.0564 0.3872 0.1578
H -1.6937 2.2389 0.2242
C 1.8320 -0.9508 0.5409
N 4.3894 0.0636 0.5829
H -1.1452 2.2613 -1.4378
N 2.8634 -1.7560 0.9284
C 0.9688 1.1918 -0.2364
C 0.5169 -1.4540 0.5155

c1ncc2cc3ccc(O[C@@H]4CCC[C@H]5CCN[C@H]54)cc3cc2n1, C20H21N3O

Frequencies (harmonic, cm-1): 24, 38, 46, 75, 107, 110, 122, 167, 177, 192, 211, 249, 275, 303, 321, 339, 356, 386, 399, 410, 458, 467, 473, 480, 534, 560, 570, 590, 608, 642, 644, 670, 680, 709, 759, 776, 791, 794, 798, 817, 824, 847, 850, 861, 873, 889, 890, 906, 918, 932, 936, 951, 959, 981, 982, 993, 1005, 1024, 1052, 1057, 1069, 1077, 1079, 1120, 1136, 1143, 1165, 1169, 1181, 1191, 1209, 1229, 1239, 1250, 1274, 1285, 1290, 1300, 1303, 1317, 1328, 1335, 1346, 1348, 1354, 1371, 1378, 1392, 1397, 1404, 1408, 1416, 1420, 1438, 1454, 1460, 1473, 1479, 1492, 1498, 1501, 1509, 1537, 1568, 1605, 1620, 1660, 1677, 2975, 3026, 3028, 3036, 3036, 3049, 3052, 3067, 3074, 3082, 3088, 3102, 3106, 3142, 3165, 3182, 3187, 3192, 3206, 3210, 3566
Zero-point energy: 994.9 kJ/mol
Entropy at 298.15 K (vibrations below 60 cm^-1 counted as 60): 577.6 J/(mol K)
Rotational constants (GHz): 0.803, 0.091, 0.087

45
c1ncc2cc3ccc(O[C@@H]4CCC[C@H]5CCN[C@H]54)cc3cc2n1 C20H21N3O
H 3.1946 2.9662 3.7324
C 2.7271 3.5649 2.9496
H 1.6612 -3.7643 -1.3460
H 2.4725 -1.8031 -0.0784
N 0.3945 3.0269 2.8315
H -3.3471 -1.3678 -1.0445
H 3.1379 3.9472 0.1341
C -0.4001 -3.0957 -1.4020
H 2.1426 1.9155 -0.9348
C -0.7916 -0.9324 -0.2757
C -3.1321 -3.2356 -2.0515
C -2.8082 -5.3425 -3.1801
C 1.3307 4.0235 3.3926
H 1.0956 5.0105 2.9915
H -2.1734 -6.1584 -3.5119
C 0.5371 -0.8612 0.0393
C 1.1749 1.9632 2.1944
H 3.2351 1.9773 1.5307
H -0.5870 0.9709 1.5002
C 0.9795 -2.9788 -1.0485
H 1.4698 1.1757 2.8999
H -5.8946 -4.4229 -3.3023
H -0.2185 2.6571 3.5421
C 1.5022 2.7432 -0.6206
C -1.2975 -2.0517 -1.0026
C -2.6512 -2.1431 -1.3352
C 2.4362 2.6926 1.7284
C 0.1710 2.1961 -0.1200
N -4.4664 -3.3091 -2.3709
H 1.2532 4.0848 4.4782
O 1.1397 0.1331 0.7305
C -2.2382 -4.2663 -2.4483
H 1.5519 4.3912 0.7431
H -0.3446 1.6482 -0.9082
C 0.3733 1.2929 1.0865
C 1.4325 -1.9042 -0.3536
H 1.3382 3.3717 -1.4962
C -4.8457 -4.3559 -3.0456
H -0.4746 3.0196 0.1909
H -1.4851 -0.1537 0.0033
H -0.2082 -4.9746 -2.4238
C -0.8855 -4.1854 -2.1192
H 3.3880 4.4005 2.7221
C 2.1865 3.5401 0.4814
N -4.0761 -5.4063 -3.4828